**Enthalpies of homolysis, calculated (isolated molecules, 298.15 K, some bonds left out, from a machine-learned potential, ±2 kJ/mol)**

**CC(=O)OCOC(=O)C(N)N(C)C**

bond	radicals formed	enthalpy of homolysis (kJ/mol)
C-N	CC(=O)OCOC(=O)[CH]N + C[N]C	254.8
C-N	CC(=O)OCOC(=O)[CH]N(C)C + [NH2]	289.1
C-H	CC(=O)OCOC(=O)[C](N)N(C)C + [H]	325.5
C-N	C[N]C(N)C(=O)OCOC(C)=O + [CH3]	334.4
C-C	CC(=O)OCO[C]=O + CN(C)[CH]N	354.7
C-O	CC([O])=O + [CH2]OC(=O)C(N)N(C)C	374.8
C-H	[CH2]N(C)C(N)C(=O)OCOC(C)=O + [H]	384.3
C-C	[CH3] + CN(C)C(N)C(=O)OCO[C]=O	400.0
C-O	CC(=O)OC[O] + CN(C)C(N)[C]=O	400.1
C-O	C[C]=O + CN(C)C(N)C(=O)OC[O]	405.0
C-H	[CH2]C(=O)OCOC(=O)C(N)N(C)C + [H]	412.4
C-H	CC(=O)O[CH]OC(=O)C(N)N(C)C + [H]	427.2
N-H	CC(=O)OCOC(=O)C([NH])N(C)C + [H]	432.8

**C=CCCc1cccc(O)c1**

bond	radicals formed	enthalpy of homolysis (kJ/mol)
C-C	[CH2]C=C + [CH2]c1cccc(O)c1	262.7
C-H	C=C[CH]Cc1cccc(O)c1 + [H]	358.9
O-H	C=CCCc1cccc([O])c1 + [H]	365.4
C-H	C=CC[CH]c1cccc(O)c1 + [H]	369.3
C-C	[CH]=C + [CH2]Cc1cccc(O)c1	421.1
C-C	[CH2]CC=C + Oc1c[c]ccc1	431.2
C-H	C=[C]CCc1cccc(O)c1 + [H]	449.7
C-H	[CH]=CCCc1cccc(O)c1 + [H]	463.9
C-O	C=CCCc1c[c]ccc1 + [OH]	465.9
C-H	C=CCCc1c[c]cc(O)c1 + [H]	470.9
C-H	C=CCCc1[c]c(O)ccc1 + [H]	473.6
C-H	C=CCCc1cc[c]c(O)c1 + [H]	475.0
C-H	C=CCCc1[c]ccc(O)c1 + [H]	475.2

**CSc1c[nH]c2cc(N(C)C)ccc12**

bond	radicals formed	enthalpy of homolysis (kJ/mol)
C-S	[CH3] + CN(C)c1ccc2c([S])c[nH]c2c1	254.8
C-N	C[N]c1ccc2c(SC)c[nH]c2c1 + [CH3]	281.6
N-H	CSC1=C[N]c2cc(N(C)C)ccc21 + [H]	347.1
C-H	[CH2]N(C)c1ccc2c(SC)c[nH]c2c1 + [H]	376.2
C-N	CSc1c[nH]c2c[c]ccc12 + C[N]C	392.7
C-S	C[S] + CN(C)c1ccc2[c]c[nH]c2c1	393.8
C-H	[CH2]Sc1c[nH]c2cc(N(C)C)ccc12 + [H]	394.2
C-H	CSc1c[nH]c2cc(N(C)C)[c]cc12 + [H]	466.3
C-H	CSc1c[nH]c2[c]c(N(C)C)ccc12 + [H]	471.8
C-H	CSc1c[nH]c2cc(N(C)C)c[c]c12 + [H]	474.2
C-H	CSc1[c][nH]c2cc(N(C)C)ccc12 + [H]	481.6

**C#CC1CCC=CC1S**

bond	radicals formed	enthalpy of homolysis (kJ/mol)
C-S	C#CC1[CH]C=CCC1 + [SH]	252.0
C-H	C#CC1CCC=C[C]1S + [H]	339.1
C-H	C#CC1C[CH]C=CC1S + [H]	352.7
C-H	C#C[C]1CCC=CC1S + [H]	361.2
S-H	C#CC1CCC=CC1[S] + [H]	363.4
C-H	C#CC1[CH]CC=CC1S + [H]	417.8
C-H	C#CC1CC[C]=CC1S + [H]	459.1
C-H	C#CC1CCC=[C]C1S + [H]	463.2
C-C	[C]#C + SC1[CH]CCC=C1	512.5
C-H	[C]#CC1CCC=CC1S + [H]	557.4